**Conformers, calculated (isolated molecules, atoms numbered as in the SMILES, hydrogens last, from a machine-learned potential, ±0.004 eV)**

**C[C@@H](c1nnno1)[C@@H]1CC[C@H]2CCCC[C@H]2N1**

conformer	shape	relative energy (eV)
1	C1-C2-C3-N4 -115°; C1-C2-C8-C9 -174°; C2 on C8 equatorial; C12 on C11 equatorial; C15 on C16 axial; C10 on C11 axial; N17 on C16 equatorial	0.000
2	C1-C2-C3-N4 -165°; C1-C2-C8-C9 -72°; C2 on C8 equatorial; C12 on C11 equatorial; C15 on C16 axial; C10 on C11 axial; N17 on C16 equatorial	0.008
3	C1-C2-C3-N4 -2°; C1-C2-C8-C9 62°; C2 on C8 equatorial; C12 on C11 equatorial; C15 on C16 axial; C10 on C11 axial; N17 on C16 equatorial	0.015
4	C1-C2-C3-N4 53°; C1-C2-C8-C9 -173°; C2 on C8 equatorial; C12 on C11 equatorial; C15 on C16 axial; C10 on C11 axial; N17 on C16 equatorial	0.015
5	C1-C2-C3-N4 132°; C1-C2-C8-C9 -60°; C2 on C8 equatorial; C12 on C11 equatorial; C15 on C16 axial; C10 on C11 axial; N17 on C16 equatorial; hydrogen bond N17-H···N4 2.26 Å	0.021

**CCO[C@@H](C(N)=O)[C@@H](c1ccc2c(C)cnnc2n1)[C@@H](Cl)NC**

conformer	shape	relative energy (eV)
1	C1-C2-O3-C4 83°; C2-O3-C4-C5 92°; O3-C4-C5-N6 12°; C4-C5-N6-H30 0°; O3-C4-C8-C9 52°; hydrogen bond N22-H···N19 2.14 Å	0.000
2	C1-C2-O3-C4 -179°; C2-O3-C4-C5 68°; O3-C4-C5-N6 35°; C4-C5-N6-H30 25°; O3-C4-C8-C9 -166°; hydrogen bond N6-H···N22 2.19 Å; hydrogen bond N22-H···N19 2.09 Å	0.039
3	C1-C2-O3-C4 177°; C2-O3-C4-C5 153°; O3-C4-C5-N6 -10°; C4-C5-N6-H30 174°; O3-C4-C8-C9 132°	0.129
4	C1-C2-O3-C4 -70°; C2-O3-C4-C5 102°; O3-C4-C5-N6 18°; C4-C5-N6-H30 176°; O3-C4-C8-C9 -66°	0.179
5	C1-C2-O3-C4 -178°; C2-O3-C4-C5 82°; O3-C4-C5-N6 23°; C4-C5-N6-H30 174°; O3-C4-C8-C9 46°	0.221